# Calculated geometry (isolated molecules, Å, at the energy minimum)

## NC(=O)[C@H]1C[C@@H](C(=O)O)[C@H](F)[C@H](Br)S1, C7H9BrFNO3S

23
NC(=O)[C@H]1C[C@@H](C(=O)O)[C@H](F)[C@H](Br)S1
F 1.4722 -0.4590 -2.7279
H 1.8174 -2.3897 -1.0125
H -1.0158 1.5376 0.4581
N -1.3438 -1.4228 3.1153
O -0.4625 2.6589 -2.2304
H -0.7533 0.3186 -1.6798
O -1.1491 0.8230 2.9339
H 2.1716 0.0113 -0.9107
H -1.1891 -2.3267 2.7094
Br -0.5360 -2.5790 -1.7377
H -0.1173 3.5182 -2.5054
C -0.1974 0.8258 0.3515
C 0.1332 0.6479 -1.1378
H 0.6633 1.2402 0.8771
C -1.0432 -0.2827 2.4471
C 1.2486 -0.3516 -1.3662
C -0.6006 -0.4847 0.9998
C 0.9716 -1.7386 -0.8107
O 1.6753 2.4426 -1.5884
C 0.5652 1.9910 -1.6785
H -1.6304 -1.3490 4.0739
S 0.7560 -1.6937 0.9624
H -1.4359 -0.9379 0.4574

Rotational constants (GHz): 0.477, 0.431, 0.267

## NC(=O)[C@H]1C[C@H](C(F)(F)F)CCC[C@H]1/C=C/c1cn[nH]c1, C14H18F3N3O

39
NC(=O)[C@H]1C[C@H](C(F)(F)F)CCC[C@H]1/C=C/c1cn[nH]c1
H 1.1243 1.1275 2.4514
H -0.5343 1.4835 0.7980
H -2.6038 3.1598 -3.3248
H -2.0409 0.5848 0.7829
C -2.3671 2.2425 -3.8374
H -1.3907 0.8145 3.0374
H -0.8736 -1.4762 0.2132
H 2.6171 -0.5804 2.7829
C 1.1162 -0.8048 0.1317
H 0.6735 0.4840 4.0029
H 2.3923 2.1129 -0.9717
C -0.9701 0.4965 0.9788
H -2.2577 0.5820 -6.3939
C -1.4741 0.8217 -1.8966
H -1.1627 -0.8692 2.6411
C -0.7588 -0.2169 -1.4447
H -0.3913 -0.9443 -2.1653
H -1.3931 -0.8111 -4.4703
H -1.8311 1.5679 -1.1961
O 3.1347 0.3949 0.6214
C 1.4521 -1.9516 3.8168
H 1.3721 -1.4254 -0.7356
C -0.4000 -0.5118 -0.0117
C -0.7759 0.1329 2.4475
C 0.6681 0.2618 2.9357
N -2.1805 0.8998 -5.4460
N -2.5775 2.1464 -5.1441
F 0.2116 -2.4647 3.9067
C -1.7283 0.2070 -4.3803
H 0.8874 1.3412 -1.3772
H 2.3793 -2.1918 1.1699
H 0.6663 -2.4248 1.4337
C 2.0746 0.3804 0.0195
F 2.2836 -2.9900 3.6476
C 1.5920 -0.9390 2.7034
F 1.7339 -1.4218 5.0148
C -1.8279 1.0546 -3.2912
C 1.4465 -1.6645 1.3575
N 1.7136 1.3914 -0.8081

Rotational constants (GHz): 0.805, 0.121, 0.117